**Bond strengths, computed (isolated molecules, 298.15 K, from a machine-learned potential, ±0.02 eV)**

C=CC(=C)COC=Cc1ccc(OC)cc1:

| bond | radicals formed | bond dissociation enthalpy (eV) |
| --- | --- | --- |
| C-C | [CH]=C + C=[C]COC=Cc1ccc(OC)cc1 | 4.963 |
| C-C | C=[C]C=C + [CH2]OC=Cc1ccc(OC)cc1 | 3.861 |
| C-O | [CH2]C(=C)C=C + COc1ccc(C=C[O])cc1 | 1.861 |
| C-O | C=CC(=C)C[O] + [CH]=Cc1ccc(OC)cc1 | 4.326 |
| C-C | [CH]=COCC(=C)C=C + COc1cc[c]cc1 | 5.112 |
| C-O | C=CC(=C)COC=Cc1cc[c]cc1 + C[O] | 4.415 |
| C-O | C=CC(=C)COC=Cc1ccc([O])cc1 + [CH3] | 2.603 |
| C-H | [CH]=CC(=C)COC=Cc1ccc(OC)cc1 + [H] | 4.848 |
| C-H | C=[C]C(=C)COC=Cc1ccc(OC)cc1 + [H] | 4.448 |
| C-H | [CH]=C(C=C)COC=Cc1ccc(OC)cc1 + [H] | 4.884 |
| C-H | C=CC(=C)[CH]OC=Cc1ccc(OC)cc1 + [H] | 3.676 |
| C-H | C=CC(=C)CO[C]=Cc1ccc(OC)cc1 + [H] | 4.715 |
| C-H | C=CC(=C)COC=[C]c1ccc(OC)cc1 + [H] | 4.509 |
| C-H | C=CC(=C)COC=Cc1[c]cc(OC)cc1 + [H] | 4.853 |
| C-H | C=CC(=C)COC=Cc1c[c]c(OC)cc1 + [H] | 4.874 |
| C-H | [CH2]Oc1ccc(C=COCC(=C)C=C)cc1 + [H] | 4.240 |

CCCNC(=O)NCC(N)=O:

| bond | radicals formed | bond dissociation enthalpy (eV) |
| --- | --- | --- |
| C-C | [CH3] + [CH2]CNC(=O)NCC(N)=O | 3.945 |
| C-C | [CH2]C + [CH2]NC(=O)NCC(N)=O | 3.600 |
| C-N | [CH2]CC + [NH]C(=O)NCC(N)=O | 3.968 |
| C-N | CCC[NH] + NC(=O)CN[C]=O | 4.137 |
| C-N | CCCN[C]=O + [NH]CC(N)=O | 4.056 |
| C-N | CCCNC([NH])=O + [CH2]C(N)=O | 3.854 |
| C-C | [CH2]NC(=O)NCCC + N[C]=O | 3.592 |
| C-N | CCCNC(=O)NC[C]=O + [NH2] | 4.422 |
| C-H | [CH2]CCNC(=O)NCC(N)=O + [H] | 4.419 |
| C-H | C[CH]CNC(=O)NCC(N)=O + [H] | 4.291 |
| C-H | CC[CH]NC(=O)NCC(N)=O + [H] | 4.047 |
| N-H | CCC[N]C(=O)NCC(N)=O + [H] | 4.437 |
| N-H | CCCNC(=O)[N]CC(N)=O + [H] | 4.416 |
| C-H | CCCNC(=O)N[CH]C(N)=O + [H] | 3.648 |
| N-H | CCCNC(=O)NCC([NH])=O + [H] | 4.949 |

CC(C)CNc1cccc(C(N)=O)c1:

| bond | radicals formed | bond dissociation enthalpy (eV) |
| --- | --- | --- |
| C-C | [CH3] + C[CH]CNc1cccc(C(N)=O)c1 | 3.864 |
| C-C | C[CH]C + [CH2]Nc1cccc(C(N)=O)c1 | 3.462 |
| C-N | [CH2]C(C)C + [NH]c1cccc(C(N)=O)c1 | 3.242 |
| C-N | CC(C)C[NH] + NC(=O)c1c[c]ccc1 | 4.401 |
| C-C | CC(C)CNc1c[c]ccc1 + N[C]=O | 4.388 |
| C-N | CC(C)CNc1cccc([C]=O)c1 + [NH2] | 4.267 |
| C-H | [CH2]C(C)CNc1cccc(C(N)=O)c1 + [H] | 4.422 |
| C-H | C[C](C)CNc1cccc(C(N)=O)c1 + [H] | 4.237 |
| C-H | CC(C)[CH]Nc1cccc(C(N)=O)c1 + [H] | 3.974 |
| N-H | CC(C)C[N]c1cccc(C(N)=O)c1 + [H] | 3.850 |
| C-H | CC(C)CNc1[c]ccc(C(N)=O)c1 + [H] | 4.897 |
| C-H | CC(C)CNc1c[c]cc(C(N)=O)c1 + [H] | 4.878 |
| C-H | CC(C)CNc1cc[c]c(C(N)=O)c1 + [H] | 4.858 |
| N-H | CC(C)CNc1cccc(C([NH])=O)c1 + [H] | 4.793 |
| C-H | CC(C)CNc1[c]c(C(N)=O)ccc1 + [H] | 4.837 |

COc1ccc(CC(N)=S)cc1:

| bond | radicals formed | bond dissociation enthalpy (eV) |
| --- | --- | --- |
| C-O | [CH3] + NC(=S)Cc1ccc([O])cc1 | 2.843 |
| C-O | C[O] + NC(=S)Cc1cc[c]cc1 | 4.432 |
| C-C | COc1cc[c]cc1 + [CH2]C(N)=S | 4.124 |
| C-C | [CH2]c1ccc(OC)cc1 + N[C]=S | 3.188 |
| C-N | COc1ccc(C[C]=S)cc1 + [NH2] | 4.344 |
| C-H | [CH2]Oc1ccc(CC(N)=S)cc1 + [H] | 4.242 |
| C-H | COc1[c]cc(CC(N)=S)cc1 + [H] | 4.885 |
| C-H | COc1c[c]c(CC(N)=S)cc1 + [H] | 4.878 |
| C-H | COc1ccc([CH]C(N)=S)cc1 + [H] | 3.632 |
| N-H | COc1ccc(CC([NH])=S)cc1 + [H] | 4.161 |